Computed electron affinities of radicals (gas phase, 298.15 K, machine-learned potential, ±2 kJ/mol):

radical	anion	electron affinity (kJ/mol)
[CH2]C(=O)OCCCOC	[CH2-]C(=O)OCCCOC	173.6
COCC[CH]S(C)(=O)=O	COCC[CH-]S(C)(=O)=O	198.3
[CH2]S(=O)(=O)CCCOC	[CH2-]S(=O)(=O)CCCOC	220.3
COC[CH]S(C)(=O)=O	COC[CH-]S(C)(=O)=O	228.7
[CH2]S(=O)(=O)CCOC	[CH2-]S(=O)(=O)CCOC	214.1